Deprotonation enthalpies (calculated, isolated molecules, 298.15 K, ±0.4 kcal/mol)

CC(C)C1=CC1C=O

ion formed: atom; deprotonation enthalpy (kcal/mol)
CC(C)C1=C[C-]1C=O: C; 388.7

CC1=CC1CC#N

CC1=CC1[CH-]C#N: C; 372.5